Calculated geometry and vibrations (isolated molecules, Å, at the energy minimum)

CC(C)NN[C@]1(/N=C/c2ccccn2)SCC[C@@H](O)[C@@H]1/C=N\O, C15H23N5O2S

Vibrational wavenumbers, cm⁻¹: 21, 31, 37, 38, 46, 58, 77, 100, 113, 138, 156, 172, 191, 212, 216, 225, 236, 253, 268, 275, 277, 301, 305, 350, 359, 391, 404, 411, 413, 425, 461, 463, 494, 508, 527, 532, 557, 626, 633, 680, 685, 704, 753, 785, 812, 840, 847, 870, 882, 895, 912, 916, 927, 928, 944, 956, 967, 985, 1004, 1009, 1012, 1017, 1022, 1032, 1063, 1071, 1098, 1112, 1118, 1134, 1137, 1155, 1162, 1179, 1200, 1226, 1230, 1236, 1260, 1281, 1286, 1293, 1307, 1320, 1328, 1334, 1345, 1355, 1370, 1377, 1390, 1401, 1402, 1419, 1439, 1458, 1468, 1472, 1488, 1490, 1492, 1505, 1505, 1516, 1527, 1617, 1637, 1691, 1696, 3020, 3025, 3032, 3042, 3044, 3067, 3091, 3092, 3095, 3101, 3109, 3118, 3124, 3129, 3176, 3192, 3198, 3210, 3219, 3424, 3432, 3821, 3843
Zero-point energy: 240.0 kcal/mol
Entropy at 298.15 K (vibrations below 60 cm^-1 counted as 60): 670.6 J/(mol K)
Rotational constants (GHz): 0.314, 0.164, 0.144

46
CC(C)NN[C@]1(/N=C/c2ccccn2)SCC[C@@H](O)[C@@H]1/C=N\O C15H23N5O2S
C -2.610 -1.375 -0.019
H 0.301 1.477 -1.344
H 2.751 1.553 0.803
C -0.269 1.207 -4.022
H 5.558 1.327 4.057
O -3.725 -1.268 0.859
H -2.796 -0.813 -0.940
S 0.270 -2.723 -0.544
H -1.858 3.387 -3.530
H 4.666 2.569 2.074
C -1.344 -0.826 0.646
H -2.032 3.172 -1.782
C 2.662 -0.151 2.094
N -0.572 0.995 -1.548
C -1.139 1.487 -2.801
H 0.701 1.697 -3.916
H -2.093 0.969 -2.924
H 1.168 -1.709 1.869
H 0.497 -0.621 -2.145
C -1.330 -3.202 -1.242
N -1.332 1.047 2.289
H -2.051 1.293 0.464
N 1.043 -0.296 0.337
N 3.128 -0.818 3.157
H -0.593 0.597 3.935
H -1.135 -1.440 1.520
C -1.388 2.976 -2.638
C -0.108 -0.953 -0.277
C -1.586 0.578 1.128
C 4.238 1.623 2.373
H 4.510 -0.834 4.676
H -3.426 -3.182 -0.787
H -0.743 1.590 -4.925
H -0.108 0.139 -4.160
O -0.697 0.105 3.117
N -0.339 -0.407 -1.603
C 3.184 1.071 1.666
H -1.439 -2.728 -2.215
C 4.148 -0.274 3.824
C 4.735 0.936 3.476
H -0.446 3.506 -2.484
C -2.491 -2.856 -0.327
H -2.390 -3.386 0.622
H -1.265 -4.280 -1.386
H -3.788 -0.363 1.175
C 1.534 -0.795 1.400

C[C@H]1C[C@H](C(F)(F)F)c2c(Br)nnnc2N1, C8H8BrF3N4

Vibrational wavenumbers, cm⁻¹: 46, 50, 77, 110, 119, 149, 185, 244, 259, 262, 291, 311, 344, 357, 418, 436, 477, 493, 528, 539, 545, 616, 632, 652, 693, 752, 800, 823, 862, 892, 927, 973, 1002, 1037, 1049, 1094, 1125, 1139, 1167, 1202, 1226, 1236, 1252, 1275, 1291, 1320, 1360, 1363, 1389, 1397, 1422, 1425, 1489, 1502, 1507, 1540, 1589, 1608, 3040, 3044, 3059, 3088, 3119, 3122, 3131, 3619
Zero-point energy: 105.9 kcal/mol
Entropy at 298.15 K (vibrations below 60 cm^-1 counted as 60): 497.7 J/(mol K)
Rotational constants (GHz): 0.570, 0.357, 0.260

24
C[C@H]1C[C@H](C(F)(F)F)c2c(Br)nnnc2N1 C8H8BrF3N4
H -3.165 -1.505 -0.886
C -2.842 -0.504 -0.598
F 2.667 1.344 -1.307
N -0.719 -1.377 0.186
C -1.332 -0.382 -0.679
Br 3.223 1.624 1.899
F 1.256 -0.096 -2.048
C 0.652 1.120 -0.093
C 2.212 0.053 1.668
C -0.868 1.005 -0.247
H -3.313 0.206 -1.275
C 0.433 -1.191 0.855
N 2.608 -0.974 2.418
N 0.856 -2.230 1.604
F 0.859 2.012 -2.265
H 0.905 2.086 0.345
C 1.143 0.017 0.799
H -1.313 1.234 0.723
H -1.233 1.741 -0.961
N 1.930 -2.110 2.340
H -3.188 -0.308 0.416
H -1.019 -0.558 -1.710
C 1.367 1.091 -1.436
H -1.118 -2.299 0.252

C[C@H]1C[C@@H](C(F)(F)F)c2c(Br)nnnc2N1, C8H8BrF3N4

Vibrational wavenumbers, cm⁻¹: 40, 58, 80, 104, 128, 150, 186, 220, 233, 274, 308, 333, 343, 361, 397, 449, 484, 522, 528, 543, 556, 610, 627, 662, 701, 782, 784, 807, 860, 871, 926, 974, 1000, 1034, 1052, 1089, 1117, 1138, 1172, 1193, 1206, 1246, 1256, 1280, 1289, 1323, 1364, 1374, 1386, 1404, 1411, 1428, 1492, 1503, 1513, 1545, 1594, 1613, 3022, 3050, 3066, 3087, 3116, 3123, 3173, 3610
Zero-point energy: 106.0 kcal/mol
Entropy at 298.15 K (vibrations below 60 cm^-1 counted as 60): 496.8 J/(mol K)
Rotational constants (GHz): 0.605, 0.361, 0.263

24
C[C@H]1C[C@@H](C(F)(F)F)c2c(Br)nnnc2N1 C8H8BrF3N4
H -1.825 0.848 -1.274
C 0.500 -0.498 -1.894
F 0.979 -1.624 -2.423
H 0.344 3.365 0.288
C -1.381 0.395 -0.390
F -0.067 0.200 -2.886
H -2.196 -0.026 0.200
C -0.698 1.489 0.441
C -0.503 -0.798 -0.788
N 1.178 -2.996 1.829
N 1.580 -2.059 2.674
C 0.575 -0.408 1.426
Br -0.028 -4.039 -0.377
C 0.505 -2.622 0.741
F 1.553 0.207 -1.462
H -0.854 3.098 -0.977
N 0.280 0.903 1.350
H 0.593 1.448 2.138
H 0.704 2.259 -1.034
C 0.197 -1.317 0.430
H -1.144 -1.578 -1.202
C -0.083 2.615 -0.377
H -1.484 1.933 1.058
N 1.276 -0.796 2.512